## Conformers (calculated, isolated molecules, atoms numbered as in the SMILES, hydrogens last, ±0.4 kJ/mol)

### CC(C)(C)C[C@@H](N)c1ccc(N)cc1

conformer,shape,ΔE (kJ/mol)
1,C1-C2-C5-C6 -167°; C2-C5-C6-N7 175°; C5-C6-N7-H27 -62°; C5-C6-C8-C9 -64°; C10-C11-N12-H31 156°,0.0
2,C1-C2-C5-C6 -54°; C2-C5-C6-N7 88°; C5-C6-N7-H27 -62°; C5-C6-C8-C9 95°; C10-C11-N12-H31 -28°,3.3
3,C1-C2-C5-C6 -168°; C2-C5-C6-N7 171°; C5-C6-N7-H27 73°; C5-C6-C8-C9 123°; C10-C11-N12-H31 156°,7.1
4,C1-C2-C5-C6 -71°; C2-C5-C6-N7 -71°; C5-C6-N7-H27 -168°; C5-C6-C8-C9 -108°; C10-C11-N12-H31 27°,11.3
5,C1-C2-C5-C6 -54°; C2-C5-C6-N7 86°; C5-C6-N7-H27 78°; C5-C6-C8-C9 -51°; C10-C11-N12-H31 -28°,11.7

### CC(C)[C@@H](N)C(=O)NCC(N)=O

conformer,shape,ΔE (kJ/mol)
1,C1-C2-C4-N5 67°; C2-C4-N5-H21 -154°; C2-C4-C6-O7 67°; C4-C6-N8-C9 179°; C6-N8-C9-C10 -81°; hydrogen bond N11-H···O7 2.00 Å,0.0
2,C1-C2-C4-N5 63°; C2-C4-N5-H21 71°; C2-C4-C6-O7 -71°; C4-C6-N8-C9 -175°; C6-N8-C9-C10 -84°; hydrogen bond N11-H···O7 2.02 Å,9.8
3,C1-C2-C4-N5 60°; C2-C4-N5-H21 129°; C2-C4-C6-O7 -122°; C4-C6-N8-C9 -178°; C6-N8-C9-C10 82°; hydrogen bond N5-H···O7 2.10 Å; hydrogen bond N11-H···O7 2.06 Å,12.3
4,C1-C2-C4-N5 171°; C2-C4-N5-H21 -48°; C2-C4-C6-O7 82°; C4-C6-N8-C9 -163°; C6-N8-C9-C10 83°; hydrogen bond N8-H···N5 2.13 Å,13.1
5,C1-C2-C4-N5 -176°; C2-C4-N5-H21 -174°; C2-C4-C6-O7 90°; C4-C6-N8-C9 180°; C6-N8-C9-C10 173°,13.9

### Fc1ccc2c(c1)CCC[C@@H]2Br

conformer,shape,ΔE (kJ/mol)
1,differs in other angles,0.0
2,differs in other angles,6.0
3,differs in other angles,18.0

### C#C[C@@H]1NC[C@@H](COc2cnsc2)CCC[C@@H]1N(C)C

conformer,shape,ΔE (kJ/mol)
1,C5-C6-C7-O8 -178°; C6-C7-O8-C9 77°; C7-O8-C9-C10 -177°; C16-C17-N18-C19 73°,0.0
2,C5-C6-C7-O8 -60°; C6-C7-O8-C9 179°; C7-O8-C9-C10 180°; C16-C17-N18-C19 -65°,0.3
3,C5-C6-C7-O8 -59°; C6-C7-O8-C9 -72°; C7-O8-C9-C10 -13°; C16-C17-N18-C19 -51°,1.6
4,C5-C6-C7-O8 65°; C6-C7-O8-C9 178°; C7-O8-C9-C10 1°; C16-C17-N18-C19 84°,4.2
5,C5-C6-C7-O8 -61°; C6-C7-O8-C9 178°; C7-O8-C9-C10 -179°; C16-C17-N18-C19 -165°,5.4

### C#C[C@@H]1NC[C@@H](COc2cnsc2)CCC[C@H]1N(C)C

conformer,shape,ΔE (kJ/mol)
1,C5-C6-C7-O8 -57°; C6-C7-O8-C9 104°; C7-O8-C9-C10 179°; C16-C17-N18-C19 -69°,0.0
2,C5-C6-C7-O8 -66°; C6-C7-O8-C9 178°; C7-O8-C9-C10 -180°; C16-C17-N18-C19 -80°,1.6
3,C5-C6-C7-O8 -62°; C6-C7-O8-C9 180°; C7-O8-C9-C10 1°; C16-C17-N18-C19 169°,1.8
4,C5-C6-C7-O8 -174°; C6-C7-O8-C9 -178°; C7-O8-C9-C10 2°; C16-C17-N18-C19 -69°,6.1
5,C5-C6-C7-O8 60°; C6-C7-O8-C9 180°; C7-O8-C9-C10 -178°; C16-C17-N18-C19 -178°,8.5

### C#C[C@@H]1NC[C@H](COc2cnsc2)CCC[C@@H]1N(C)C

conformer,shape,ΔE (kJ/mol)
1,C5-C6-C7-O8 55°; C6-C7-O8-C9 -179°; C7-O8-C9-C10 180°; C16-C17-N18-C19 -61°,0.0
2,C5-C6-C7-O8 65°; C6-C7-O8-C9 77°; C7-O8-C9-C10 -177°; C16-C17-N18-C19 55°; hydrogen bond N4-H···N18 2.23 Å,0.8
3,C5-C6-C7-O8 52°; C6-C7-O8-C9 75°; C7-O8-C9-C10 -175°; C16-C17-N18-C19 -62°,2.9
4,C5-C6-C7-O8 171°; C6-C7-O8-C9 178°; C7-O8-C9-C10 3°; C16-C17-N18-C19 54°; hydrogen bond N4-H···N18 2.24 Å,4.7
5,C5-C6-C7-O8 59°; C6-C7-O8-C9 -179°; C7-O8-C9-C10 -180°; C16-C17-N18-C19 -175°,6.3